# Heats of reaction, calculated (isolated molecules, 298.15 K, ±0.03 eV)

| reaction | type | heat of reaction (eV) | ΔG (eV) |
| --- | --- | --- | --- |
| NC(=O)C1(Cl)C=CC(C(F)(F)F)C=C1 + Cl ⇌ NC(=O)C1C=CC(C(F)(F)F)C=C1 + ClCl | reverse of the chlorination of a saturated carbon | 1.170 | 1.137 |
| N + O=C(O)C1C=CC(C(F)(F)F)C=C1 ⇌ NC(=O)C1C=CC(C(F)(F)F)C=C1 + O | reverse of the hydrolysis of the C(=O)-N bond | -0.136 | -0.138 |
| NC1(Cl)C=CC(C(F)F)C=C1 + Cl ⇌ NC1C=CC(C(F)F)C=C1 + ClCl | reverse of the chlorination of a saturated carbon | 1.508 | 1.472 |
| NC1C=CC(C(F)F)C(Br)C1 ⇌ NC1C=CC(C(F)F)C=C1 + Br | reverse of the addition of hydrogen bromide to the C=C bond | 0.681 | 0.201 |
| NCC1C=CC(Cl)(c2ccco2)C=C1 + Cl ⇌ NCC1C=CC(c2ccco2)C=C1 + ClCl | reverse of the chlorination of a saturated carbon | 1.286 | 1.256 |
| NCC1C=CC(c2ccco2)C(Br)C1 ⇌ NCC1C=CC(c2ccco2)C=C1 + Br | reverse of the addition of hydrogen bromide to the C=C bond | 0.649 | 0.179 |
| Nc1ccc(C2C=CC([SiH3])C(Br)C2Br)cc1 ⇌ Nc1ccc(C2C=CC([SiH3])C=C2)cc1 + BrBr | reverse of the addition of bromine to the C=C bond | 1.164 | 0.643 |
| Nc1ccc(C2C=CC([SiH3])C(Cl)C2)cc1 ⇌ Nc1ccc(C2C=CC([SiH3])C=C2)cc1 + Cl | reverse of the addition of hydrogen chloride to the C=C bond | 0.580 | 0.101 |
| Nc1ccc(C2C=CC(c3sccc3[N+](=O)[O-])C=C2)cc1 + O ⇌ Nc1ccc(C2C=CC(c3cccs3)C=C2)cc1 + O[N+](=O)[O-] | reverse of the nitration of the aromatic ring with nitric acid | 1.277 | 1.186 |
| Nc1ccc(C2C=CC(c3cccs3)C(Br)C2)cc1 ⇌ Nc1ccc(C2C=CC(c3cccs3)C=C2)cc1 + Br | reverse of the addition of hydrogen bromide to the C=C bond | 0.726 | 0.238 |
| CC1C=CC(C(=O)O)C=C1 + O=CO ⇌ O=C(O)C1C=CC(C(=O)O)C=C1 + C | reverse of the exchange of groups with methane | -0.350 | -0.225 |
| O=C(O)C1C=CC(C(=O)O)CC1 ⇌ O=C(O)C1C=CC(C(=O)O)C=C1 + [H][H] | reverse of the hydrogenation of the C=C bond | 1.241 | 0.885 |
| O=C(O)C1C=CC(Cc2ccccc2)C(Cl)C1 ⇌ O=C(O)C1C=CC(Cc2ccccc2)C=C1 + Cl | reverse of the addition of hydrogen chloride to the C=C bond | 0.693 | 0.213 |
| CC1C=CC(C(=O)O)C=C1 + Cc1ccccc1 ⇌ O=C(O)C1C=CC(Cc2ccccc2)C=C1 + C | reverse of the exchange of groups with methane | -0.156 | 0.013 |
| CC1C=CC(S)C=C1 + O=CO ⇌ O=C(O)C1C=CC(S)C=C1 + C | reverse of the exchange of groups with methane | -0.316 | -0.225 |
| O=C(O)C1(Cl)C=CC(S)C=C1 + Cl ⇌ O=C(O)C1C=CC(S)C=C1 + ClCl | reverse of the chlorination of a saturated carbon | 1.191 | 1.162 |